# Geometry, calculated (isolated molecules, Å, at the energy minimum)

## CC[C@H]1N[C@H](O)CC[C@H]2OCO[C@@H](S(N)(=O)=O)[C@H]2S1, C10H20N2O5S2

Rotational constants (GHz): 0.484, 0.253, 0.203

39
CC[C@H]1N[C@H](O)CC[C@H]2OCO[C@@H](S(N)(=O)=O)[C@H]2S1 C10H20N2O5S2
H 3.1814 1.0855 0.8442
C 1.7410 -0.3567 0.2408
N 0.9805 2.8697 -2.3557
C -1.9807 -0.8798 1.1211
N 1.2685 -1.6964 0.4755
H -1.5984 -0.1824 1.8668
H -1.1936 -2.6816 0.1604
H 1.7033 0.7264 2.8892
C 2.5727 0.1104 2.6607
H 2.1180 -0.3385 -0.7802
H -0.2699 -0.7403 -1.2199
H 1.6460 -3.2982 2.0472
C -1.0611 1.0315 -2.0934
C -1.1431 -2.1624 1.1227
S 0.4285 0.9559 0.2890
H -3.0050 -1.1171 1.4088
H 3.4239 0.5225 3.2003
C -2.0698 -0.1445 -0.1993
H -3.5895 1.2015 -1.8193
O -0.1404 1.9623 -4.3406
S 0.3619 1.5525 -3.0731
H 3.7087 -0.5819 0.9726
C 0.3252 -2.0048 1.5302
C -0.7323 0.1819 -0.8715
C -2.9972 1.7957 -1.1102
C 2.8708 0.0895 1.1672
H 2.3944 -0.8910 3.0498
H -1.6370 0.4190 -2.8023
H -1.5718 -2.8443 1.8555
H 1.2030 2.6785 -1.3832
O -1.7903 2.1796 -1.7386
H -3.5111 2.7096 -0.8357
O 0.6879 -3.2524 2.1014
H 0.3627 3.6635 -2.4606
H -2.6538 -0.7433 -0.9157
O -2.7723 1.0696 0.0562
H 1.0306 -2.1697 -0.3833
O 1.3106 0.4913 -2.9519
H 0.3978 -1.2110 2.2750

## N#CCCSCC(N)=O, C5H8N2OS

Rotational constants (GHz): 1.676, 1.162, 0.902

17
N#CCCSCC(N)=O C5H8N2OS
C -0.8796 1.5134 0.2628
S -0.0187 0.7052 1.6270
N 1.4403 -1.5151 0.0495
H -0.3010 -1.5181 2.3065
H -1.6165 -1.0568 1.2292
H -0.9539 1.7343 -1.8771
N 2.1601 1.5954 -1.4515
H 1.8589 -0.6927 0.4481
C 1.0273 1.4010 -1.3278
C -0.4003 1.1470 -1.1437
H -1.9443 1.2966 0.3424
H -0.7399 2.5790 0.4383
O -0.5096 -2.5722 -0.4153
H -0.5938 0.0968 -1.3621
C 0.1243 -1.7629 0.2365
H 1.8868 -1.9485 -0.7388
C -0.5401 -1.0023 1.3760

## O=C1O[C@H](c2ccccc2)C[C@@H]1[N+](=O)[O-], C10H9NO4

Rotational constants (GHz): 1.524, 0.313, 0.307

24
O=C1O[C@H](c2ccccc2)C[C@@H]1[N+](=O)[O-] C10H9NO4
C 2.7139 0.9687 -0.9175
H 1.5765 -0.8383 -0.7018
O -0.4058 -3.2413 1.8083
H -1.3216 0.1470 1.9011
C 0.3025 2.2977 -0.5537
O -1.7938 -3.0766 -1.1540
C -1.5789 -2.0475 -0.5962
H 1.4376 4.1048 -0.7770
C 1.5491 0.2432 -0.7080
C 0.3371 0.9079 -0.5246
C -0.9169 0.1367 -0.2508
H 0.0302 -0.8902 1.3917
H -0.6398 2.8141 -0.4222
H 3.5856 2.9225 -1.1036
O -2.5241 -3.4573 2.2405
N -1.5741 -2.9042 1.7151
O -1.0355 -0.9634 -1.1842
C 1.4720 3.0250 -0.7553
C -0.9623 -0.5276 1.1294
C -1.8670 -1.7099 0.8692
H -1.7857 0.7809 -0.3986
H -2.9262 -1.5020 0.9955
C 2.6775 2.3607 -0.9386
H 3.6498 0.4493 -1.0648

## CC(=O)C/C=N/C(=O)C[SiH3], C6H11NO2Si

Rotational constants (GHz): 2.442, 0.418, 0.395

21
CC(=O)C/C=N/C(=O)C[SiH3] C6H11NO2Si
H 3.6901 -0.8572 -2.7795
H 0.7507 -1.0762 -3.4929
O -2.7886 0.2798 0.9590
H -0.5434 2.1874 1.7106
O 0.9601 1.2800 -2.5062
H 0.1433 0.5931 1.9940
C -0.6106 1.1337 1.4219
H -2.1547 1.6206 3.6989
H 0.2798 -1.7958 -1.9297
H 2.7962 -3.0908 -2.8842
H -3.3459 0.3227 3.4223
C -2.3170 0.6318 3.2698
C 0.9686 -1.1117 -2.4269
Si 2.7122 -1.7902 -2.1931
H -1.0018 1.5243 -0.7262
H 2.9983 -1.9793 -0.7608
C -0.3417 0.9957 -0.0377
C 0.8264 0.2651 -1.8634
N 0.6206 0.2809 -0.4586
H -1.6448 -0.0566 3.7829
C -1.9978 0.6427 1.7999

## CC(=O)C/C=N\C(=O)C[SiH3], C6H11NO2Si

Rotational constants (GHz): 3.105, 0.477, 0.442

21
CC(=O)C/C=N\C(=O)C[SiH3] C6H11NO2Si
H 1.6018 -0.0728 0.5649
C 1.1316 0.7883 2.5060
O 0.9214 0.5625 3.6751
O -0.1763 1.1758 -0.9455
H 2.3905 2.2166 1.5702
C 1.1233 -0.3621 1.4971
H 0.0068 -1.8896 -1.8347
N -0.9845 -0.6304 0.2090
H 0.7045 2.3353 1.1059
H 0.3369 -0.4522 -2.8384
C 1.3698 2.1611 1.9525
C -0.3084 -0.7644 1.2754
H -1.8125 -1.8229 -4.2379
H 1.2260 2.9065 2.7275
Si -2.0305 -1.1242 -2.9573
C -0.3513 -0.9001 -2.1236
H -2.6303 0.1972 -3.2096
H 1.6521 -1.1969 1.9560
H -2.9196 -1.9281 -2.1032
H -0.8136 -1.1918 2.1375
C -0.4377 -0.0078 -0.9269